Computed positions (Å) and forces (eV/Å, ±0.009), one bond to hydrogen stretched or pressed. Atoms in the order of the SMILES, hydrogens last

molecule	bond	relaxed length (Å)	length (Å)	force on H, away from its neighbour (eV/Å)	energy above the relaxed shape (eV)
C#CC[C@@H]1C(=O)NC(=O)[C@H]1[C@@H]1CO1	C3–H16	1.092	1.201	-2.567	0.155

C#CC[C@@H]1C(=O)NC(=O)[C@H]1[C@@H]1CO1

C1: at (0.696, -0.739, -3.147); force (-0.036, -0.009, -0.085)
C2: at (1.188, -0.572, -2.060); force (0.050, -0.064, 0.106)
C3: at (1.749, -0.370, -0.727); force (0.595, -2.006, 0.874)
C4: at (0.754, 0.305, 0.223); force (0.046, -0.093, 0.010)
C5: at (1.412, 0.497, 1.580); force (0.003, -0.016, 0.017)
O6: at (2.463, 1.040, 1.805); force (0.006, 0.009, -0.008)
N7: at (0.599, -0.092, 2.531); force (0.000, 0.002, -0.028)
C8: at (-0.533, -0.696, 2.018); force (-0.027, -0.022, 0.051)
O9: at (-1.372, -1.268, 2.665); force (0.031, 0.025, -0.036)
C10: at (-0.517, -0.497, 0.506); force (-0.041, -0.021, 0.000)
C11: at (-1.815, 0.156, 0.094); force (0.030, 0.021, -0.010)
C12: at (-1.931, 1.001, -1.087); force (0.015, -0.006, -0.021)
O13: at (-1.868, 1.576, 0.226); force (-0.009, 0.000, 0.013)
H14: at (0.279, -0.887, -4.113); force (0.021, 0.009, 0.044)
H15: at (2.648, 0.244, -0.786); force (0.012, -0.109, 0.042)
H16: at (2.077, -1.433, -0.274); force (-0.686, 2.273, -0.977)
H17: at (0.507, 1.300, -0.147); force (0.006, 0.006, -0.018)
H18: at (0.816, -0.085, 3.514); force (-0.001, -0.002, 0.004)
H19: at (-0.478, -1.489, 0.048); force (0.007, 0.015, 0.005)
H20: at (-2.698, -0.356, 0.458); force (-0.016, -0.010, 0.008)
H21: at (-1.060, 1.172, -1.707); force (-0.008, -0.005, 0.006)
H22: at (-2.890, 1.095, -1.577); force (-0.001, -0.001, 0.006)